## Deprotonation enthalpies, computed (isolated molecules, 298.15 K, from a machine-learned potential, ±0.5 kcal/mol)

### C#Cc1cc(C(=O)O)no1

| ion formed | atom | deprotonation enthalpy (kcal/mol) |
| --- | --- | --- |
| C#Cc1cc(C(=O)[O-])no1 | O | 331.9 |
| [C-]#Cc1cc(C(=O)O)no1 | C | 350.7 |

### C#Cc1cc(C(=O)OC)no1

| ion formed | atom | deprotonation enthalpy (kcal/mol) |
| --- | --- | --- |
| [C-]#Cc1cc(C(=O)OC)no1 | C | 356.4 |